## Geometry, computed (isolated molecules, Å, at the energy minimum)

18
C6H5F3N2O2
C 0.0599 0.1697 1.5308
H 2.2115 0.3559 -1.0759
C -0.8644 -0.6632 -3.2407
H -0.9530 0.5850 3.2047
N -0.0459 0.2233 2.9381
C -1.0556 -0.1703 0.7776
F -1.3137 -1.8612 -2.8930
H 1.3659 0.5988 4.1300
C 0.1249 -0.1431 -1.1483
F -1.8667 0.2002 -3.1624
N -1.0250 -0.3310 -0.5496
O 0.2197 -0.2809 -2.5209
H 2.1513 0.6499 1.4175
O 0.9009 1.1361 3.4846
H -2.0166 -0.3250 1.2529
C 1.3069 0.2101 -0.5069
F -0.4694 -0.7212 -4.5039
C 1.2693 0.3668 0.8653

Structure: ONc1ccc(OC(F)(F)F)nc1

35
C14H19NO
O 0.0939 1.4640 4.2314
C -0.9253 -0.0840 0.5523
C 1.4176 1.5776 -0.6619
H -1.3800 -3.3118 1.4990
C 2.2255 1.1631 -1.8914
C -0.7745 -0.2911 2.9291
C -0.9447 0.5653 -0.8141
H -1.9790 0.8844 -0.9969
C 0.7831 -0.9578 -2.0318
H 2.2680 -0.3001 -3.4534
C -1.1631 -1.4499 0.4353
H 3.1805 0.7513 -1.5571
C -1.3519 -1.8170 -1.0124
H -0.1319 -0.3801 4.8218
H -0.5190 2.0936 4.6172
C -0.6884 -0.6392 -1.7574
H -1.1719 -0.4626 -2.7212
H 1.8586 2.4851 -0.2461
H 1.5108 0.8186 0.1171
C -0.7333 0.5119 1.7921
N -0.6573 0.2537 4.2334
C 1.5245 0.1439 -2.7898
H 2.4638 2.0484 -2.4857
H -0.1971 2.2499 -1.9365
C -0.0672 1.8110 -0.9435
H -0.9050 -2.7765 -1.2763
H 0.8012 -1.8769 -2.6216
H 1.2958 -1.1896 -1.0929
H -2.4181 -1.8745 -1.2505
H -0.4563 2.5504 -0.2397
C -1.2059 -2.2460 1.5718
H -0.5274 1.5673 1.8901
H -1.0309 -2.2739 3.7131
C -1.0061 -1.6642 2.8184
H 0.8111 0.6556 -3.4414

Structure: ONc1ccc2c(c1)[C@H]1CCCCC[C@H]1C2